Molecules relaxed and distorted: calculated positions (bohr); atoms in the order of the SMILES, hydrogens last

O=C=CCCF

Relaxed:
atom,x (bohr),y (bohr),z (bohr)
O1,-1.436,-3.154,-5.028
C2,-1.375,-2.405,-2.962
C3,-1.284,-1.562,-0.630
C4,1.065,-0.405,0.483
C5,0.633,2.285,1.336
F6,-1.244,2.318,3.173
H7,-2.991,-1.715,0.473
H8,2.593,-0.404,-0.903
H9,1.707,-1.516,2.096
H10,2.333,3.083,2.178
H11,-0.004,3.472,-0.219

0.0193 hartree higher:
atom,x (bohr),y (bohr),z (bohr)
O1,-1.436,-3.154,-5.028
C2,-1.375,-2.405,-2.962
C3,-1.284,-1.562,-0.630
C4,1.065,-0.405,0.483
C5,0.633,2.285,1.336
F6,-1.244,2.318,3.173
H7,-2.991,-1.715,0.473
H8,2.593,-0.404,-0.903
H9,1.707,-1.516,2.096
H10,2.333,3.083,2.178
H11,-0.131,3.711,-0.529

N#CCC[C@@H](C#N)N=O

Relaxed:
atom,x (bohr),y (bohr),z (bohr)
N1,-3.920,3.344,2.628
C2,-2.049,2.218,2.716
C3,0.277,0.723,2.686
C4,0.170,-1.331,0.653
C5,-0.156,-0.222,-1.974
C6,1.948,1.420,-2.687
N7,3.672,2.679,-3.151
N8,-0.405,-2.194,-4.081
O9,-0.524,-4.311,-3.295
H10,1.867,1.992,2.364
H11,0.532,-0.137,4.537
H12,-1.399,-2.607,1.019
H13,1.901,-2.439,0.719
H14,-1.908,0.866,-2.131

0.0140 hartree higher:
atom,x (bohr),y (bohr),z (bohr)
N1,-3.958,3.380,2.633
C2,-2.106,2.190,2.680
C3,0.284,0.787,2.694
C4,0.195,-1.276,0.606
C5,-0.227,-0.164,-1.985
C6,1.989,1.393,-2.670
N7,3.611,2.660,-3.114
N8,-0.387,-2.232,-4.098
O9,-0.464,-4.434,-3.311
H10,1.895,2.045,2.397
H11,0.497,-0.139,4.512
H12,-1.409,-2.607,1.021
H13,1.937,-2.524,0.798
H14,-1.901,0.899,-2.177